Conformers, calculated (gas phase, atoms numbered as in the SMILES, hydrogens last, ±0.1 kcal/mol)

**C=C(C)NC(=O)Nc1ccco1**

conformer  shape                                                                   ΔE (kcal/mol)
1          C1-C2-N4-C5 2°; C2-N4-C5-O6 -1°; N4-C5-N7-C8 -17°; C5-N7-C8-C9 90°      0.00
2          C1-C2-N4-C5 -30°; C2-N4-C5-O6 173°; N4-C5-N7-C8 -176°; C5-N7-C8-C9 -3°  0.78
3          C1-C2-N4-C5 0°; C2-N4-C5-O6 0°; N4-C5-N7-C8 0°; C5-N7-C8-C9 -180°       1.37
4          C1-C2-N4-C5 0°; C2-N4-C5-O6 0°; N4-C5-N7-C8 180°; C5-N7-C8-C9 0°        1.59
5          C1-C2-N4-C5 -180°; C2-N4-C5-O6 0°; N4-C5-N7-C8 179°; C5-N7-C8-C9 1°     2.08

**C1C[C@@H]2CS[C@@H](CS[C@@H]3CSC[C@@H]4CCOC[C@@H]43)C[C@@H]2C1**

conformer  shape                                                   ΔE (kcal/mol)
1          S5-C6-C7-S8 63°; C6-C7-S8-C9 -102°; C7-S8-C9-C10 -84°   0.00
2          S5-C6-C7-S8 -178°; C6-C7-S8-C9 179°; C7-S8-C9-C10 -78°  0.27
3          S5-C6-C7-S8 -175°; C6-C7-S8-C9 59°; C7-S8-C9-C10 179°   0.38
4          S5-C6-C7-S8 -59°; C6-C7-S8-C9 -95°; C7-S8-C9-C10 -173°  1.12
5          S5-C6-C7-S8 -173°; C6-C7-S8-C9 90°; C7-S8-C9-C10 -87°   1.46

**C1C[C@@H]2CS[C@@H](CS[C@@H]3CSC[C@@H]4CCOC[C@H]43)C[C@H]2C1**

conformer  shape                                                                                                                                                                                                                                    ΔE (kcal/mol)
1          S5-C6-C7-S8 -49°; C6-C7-S8-C9 -50°; C7-S8-C9-C10 -65°; C2 on C3 equatorial; C7 on C6 equatorial; C21 on C20 equatorial; S8 on C9 equatorial; C14 on C13 equatorial; C17 on C18 equatorial; C12 on C13 equatorial; C9 on C18 equatorial   0.00
2          S5-C6-C7-S8 -170°; C6-C7-S8-C9 72°; C7-S8-C9-C10 -124°; C2 on C3 equatorial; C7 on C6 equatorial; C21 on C20 equatorial; S8 on C9 equatorial; C14 on C13 equatorial; C17 on C18 equatorial; C12 on C13 equatorial; C9 on C18 equatorial  0.53
3          S5-C6-C7-S8 66°; C6-C7-S8-C9 -99°; C7-S8-C9-C10 -80°; C2 on C3 equatorial; C7 on C6 equatorial; C21 on C20 equatorial; S8 on C9 equatorial; C14 on C13 equatorial; C17 on C18 equatorial; C12 on C13 equatorial; C9 on C18 equatorial    0.62
4          S5-C6-C7-S8 -175°; C6-C7-S8-C9 161°; C7-S8-C9-C10 63°; C2 on C3 equatorial; C7 on C6 equatorial; C21 on C20 equatorial; S8 on C9 equatorial; C14 on C13 equatorial; C17 on C18 equatorial; C12 on C13 equatorial; C9 on C18 equatorial   1.22
5          S5-C6-C7-S8 -167°; C6-C7-S8-C9 -135°; C7-S8-C9-C10 72°; C2 on C3 equatorial; C7 on C6 equatorial; C21 on C20 equatorial; S8 on C9 equatorial; C14 on C13 equatorial; C17 on C18 equatorial; C12 on C13 equatorial; C9 on C18 equatorial  1.29